Calculated enthalpies of isomers (isolated molecules, 298.15 K)

**C10H16ClN3O (±0.7 kcal/mol)**

{"isomer": "C[C@H]1CCCC[C@@H]1CNc1nnoc1Cl", "enthalpy_above_the_lowest_of_these_kcal_per_mol": 52.8}
{"isomer": "CC(C)Nc1c(CC(N)=O)c(Cl)cn1C", "enthalpy_above_the_lowest_of_these_kcal_per_mol": 0.0}
{"isomer": "C#C[C@H]1CN[C@@](O)(Cl)[C@]2(CC)NCN[C@H]12", "enthalpy_above_the_lowest_of_these_kcal_per_mol": 50.9}

**C17H25F2N3OS (±0.3 kcal/mol)**

{"isomer": "FC(F)[C@]12CCCC[C@H]1[C@@H](S[C@H]1COCc3[nH]nnc31)CCCC2", "enthalpy_above_the_lowest_of_these_kcal_per_mol": 0.0}
{"isomer": "FC(F)[C@]12CCCC[C@H](S[C@H]3COCc4[nH]nnc43)[C@H]1CCCC2", "enthalpy_above_the_lowest_of_these_kcal_per_mol": 2.2}
{"isomer": "FC(F)[C@]12CCCC[C@H]1[C@@H](S[C@@H]1COCc3[nH]nnc31)CCCC2", "enthalpy_above_the_lowest_of_these_kcal_per_mol": 2.2}
{"isomer": "FC(F)[C@]12CCCC[C@H](S[C@@H]3COCc4[nH]nnc43)[C@H]1CCCC2", "enthalpy_above_the_lowest_of_these_kcal_per_mol": 2.1}

**C5H6BNO4 (±0.5 kcal/mol)**

{"isomer": "OB(O)[C@H]1Cc2conc2O1", "enthalpy_above_the_lowest_of_these_kcal_per_mol": 91.1}
{"isomer": "O=C(O)n1ccc(B(O)O)c1", "enthalpy_above_the_lowest_of_these_kcal_per_mol": 27.3}
{"isomer": "CC(=O)c1cc(B(O)O)no1", "enthalpy_above_the_lowest_of_these_kcal_per_mol": 68.4}
{"isomer": "O=C(OB(O)O)c1ccc[nH]1", "enthalpy_above_the_lowest_of_these_kcal_per_mol": 0.0}

**C6H8F3NO2 (±0.2 kcal/mol)**

{"isomer": "C=C[C@H](O/C=C\\N)OC(F)(F)F", "enthalpy_above_the_lowest_of_these_kcal_per_mol": 0.0}
{"isomer": "C=C[C@H](O/C=C/N)OC(F)(F)F", "enthalpy_above_the_lowest_of_these_kcal_per_mol": 3.3}

**C8H8FNO3 (±0.6 kcal/mol)**

{"isomer": "O=[N+]([O-])c1ccc(COCF)cc1", "enthalpy_above_the_lowest_of_these_kcal_per_mol": 36.7}
{"isomer": "COc1ccc(N(F)C(=O)O)cc1", "enthalpy_above_the_lowest_of_these_kcal_per_mol": 12.5}
{"isomer": "O=C(O)[C@H](F)NOc1ccccc1", "enthalpy_above_the_lowest_of_these_kcal_per_mol": 0.0}

**C10H21N (±0.5 kcal/mol)**

{"isomer": "CCC(C)(C)[C@H]1CCCNC1", "enthalpy_above_the_lowest_of_these_kcal_per_mol": 9.6}
{"isomer": "CC(C)[C@H]1CCN(C(C)C)C1", "enthalpy_above_the_lowest_of_these_kcal_per_mol": 12.5}
{"isomer": "CC(C)C1CCCNCCC1", "enthalpy_above_the_lowest_of_these_kcal_per_mol": 19.3}
{"isomer": "CCN1CC[C@H](C(C)(C)C)C1", "enthalpy_above_the_lowest_of_these_kcal_per_mol": 13.0}
{"isomer": "CC[C@H]1CC[C@H](C(C)C)CN1", "enthalpy_above_the_lowest_of_these_kcal_per_mol": 6.0}
{"isomer": "CC(C)(C)[C@H]1CCCNCC1", "enthalpy_above_the_lowest_of_these_kcal_per_mol": 13.9}
{"isomer": "CC(C)C[C@H]1CCC[C@@H](N)C1", "enthalpy_above_the_lowest_of_these_kcal_per_mol": 0.0}
{"isomer": "CC[C@H]1CCN(C(C)(C)C)C1", "enthalpy_above_the_lowest_of_these_kcal_per_mol": 13.5}

**C11H17FN2O6 (±0.3 kcal/mol)**

{"isomer": "O=C(O)CON[C@]1(NC(=O)C2CCC2)C[C@](O)(F)CO1", "enthalpy_above_the_lowest_of_these_kcal_per_mol": 0.0}
{"isomer": "O=C(O)CON[C@]1(NC(=O)C2CCC2)C[C@@](O)(F)CO1", "enthalpy_above_the_lowest_of_these_kcal_per_mol": 0.6}

**C18H27N5O (±0.3 kcal/mol)**

{"isomer": "C(=N/[C@]12CCCC[C@H]1[C@@H]1NCCC[C@@H]1OCNC2)/c1ccncn1", "enthalpy_above_the_lowest_of_these_kcal_per_mol": 3.8}
{"isomer": "C(=N/[C@]12CCCC[C@H]1[C@H]1NCCC[C@@H]1OCNC2)/c1ccncn1", "enthalpy_above_the_lowest_of_these_kcal_per_mol": 6.8}
{"isomer": "C(=N/[C@]12CCCC[C@@H]1[C@H]1NCCC[C@@H]1OCNC2)/c1ccncn1", "enthalpy_above_the_lowest_of_these_kcal_per_mol": 1.6}
{"isomer": "C(=N\\[C@]12CCCC[C@H]1[C@@H]1NCCC[C@@H]1OCNC2)/c1ccncn1", "enthalpy_above_the_lowest_of_these_kcal_per_mol": 0.0}